A relaxed molecule, calculated positions (Å). Atoms in the order of the SMILES, hydrogens last

Positions:
C1 0.585 -1.802 -2.405
C2 0.039 -1.561 -1.206
C3 -0.934 -2.528 -0.592
C4 0.352 -0.325 -0.451
C5 1.589 0.309 -0.590
C6 1.867 1.479 0.105
C7 0.920 2.030 0.957
C8 -0.312 1.401 1.120
C9 -1.325 2.018 2.044
F10 -2.439 1.211 2.181
C11 -0.587 0.229 0.426
H12 1.245 -1.093 -2.882
H13 0.362 -2.713 -2.942
H14 -0.978 -3.445 -1.176
H15 -0.647 -2.774 0.430
H16 -1.938 -2.107 -0.553
H17 2.343 -0.127 -1.228
H18 2.831 1.955 -0.009
H19 1.141 2.939 1.501
H20 -0.901 2.165 3.037
H21 -1.664 2.979 1.659
H22 -1.547 -0.243 0.569

SMILES: C=C(C)c1cccc(CF)c1